Calculated tautomers (gas phase, 298.15 K, from a machine-learned potential, ±0.4 kcal/mol)

tautomer A	tautomer B	ΔH (A to B) (kcal/mol)	ΔG (A to B) (kcal/mol)
CN(C)C1=CCC(=N)O1	CN(C)c1ccc(N)o1	0.6	0.3